Distorted molecules: computed positions (Å), relaxed positions (Å), forces (eV/Å, ±0.009) and work on the way back, half of force times distance (eV); atoms in the order of the SMILES, hydrogens last

# N#CCOC(=O)/C=C/CC(=O)O

atom  x (Å)   y (Å)   z (Å)   x0 (Å)  y0 (Å)  z0 (Å)  Fx (eV/Å)  Fy (eV/Å)  Fz (eV/Å)  work (eV)
N1    0.931   2.232   -5.219  0.941   2.260   -5.147  -2.480     -2.003     2.997      0.067
C2    0.248   1.702   -4.388  0.266   1.757   -4.357  2.772      2.415      -3.284     0.040
C3    -0.621  1.128   -3.386  -0.621  1.124   -3.381  -1.203     0.937      0.530      -0.001
O4    0.188   0.721   -2.295  0.177   0.753   -2.260  -0.125     0.020      0.843      0.016
C5    -0.527  0.161   -1.289  -0.539  0.170   -1.267  -1.961     -1.131     1.370      0.022
O6    -1.753  -0.034  -1.363  -1.727  -0.007  -1.340  2.858      0.562      0.110      0.046
C7    0.372   -0.216  -0.071  0.341   -0.191  -0.141  -3.511     0.042      -1.934     0.123
C8    -0.167  -0.810  1.009   -0.174  -0.740  0.960   1.518      2.675      -5.179     0.215
C9    0.586   -1.123  2.091   0.651   -1.156  2.130   4.501      -0.234     5.063      0.249
C10   0.069   -0.542  3.415   0.112   -0.617  3.430   1.961      -2.306     0.523      0.133
O11   -0.982  -0.039  3.614   -0.937  -0.050  3.575   -0.419     0.710      0.247      -0.018
O12   0.995   -0.914  4.435   0.961   -0.867  4.445   -2.582     2.045      0.482      0.094
H13   -1.442  1.870   -3.078  -1.403  1.818   -3.080  1.314      -1.009     -0.313     0.052
H14   -1.109  0.268   -3.791  -1.092  0.247   -3.819  -0.466     -0.521     -0.301     0.006
H15   1.343   0.043   -0.282  1.396   0.012   -0.253  2.316      0.291      0.262      0.061
H16   -1.158  -0.906  0.981   -1.243  -0.898  1.015   -3.891     -0.686     0.135      0.165
H17   0.697   -2.178  2.278   0.654   -2.246  2.223   -0.318     -0.645     0.155      0.025
H18   1.683   -0.812  2.028   1.691   -0.851  2.025   -1.405     -0.140     -0.150     -0.003
H19   0.555   -0.502  5.257   0.546   -0.516  5.243   1.118      -1.022     -1.553     0.013

Sum of the work: 1.305 eV. Energy above the relaxed shape: 1.294 eV

# C=C(C)/C=C\[C@@H]1C[C@H]1P(C)C

atom  x (Å)   y (Å)   z (Å)   x0 (Å)  y0 (Å)  z0 (Å)  Fx (eV/Å)  Fy (eV/Å)  Fz (eV/Å)  work (eV)
C1    -0.590  3.146   2.999   -0.590  3.146   2.999   -0.160     0.044      0.028      0.000
C2    -0.524  2.009   2.287   -0.524  2.009   2.287   1.210      0.352      0.191      0.000
C3    -1.785  1.314   1.864   -1.785  1.314   1.864   0.204      -0.112     -0.081     0.000
C4    0.865   1.538   1.965   0.799   1.488   1.936   -4.420     -4.140     -2.421     0.284
C5    1.164   0.390   1.251   1.164   0.390   1.251   0.426      1.642      1.006      0.000
C6    0.354   -0.671  0.630   0.354   -0.671  0.630   -0.100     0.206      0.114      0.000
C7    0.969   -2.036  0.475   0.969   -2.036  0.475   0.024      -0.001     0.003      0.000
C8    0.789   -1.172  -0.741  0.789   -1.172  -0.741  0.019      -0.005     0.033      0.000
P9    -0.515  -1.583  -1.930  -0.515  -1.583  -1.930  -0.016     -0.006     -0.002     0.000
C10   -0.648  0.033   -2.791  -0.648  0.033   -2.791  -0.015     0.013      0.004      0.000
C11   0.480   -2.499  -3.173  0.480   -2.499  -3.173  0.004      -0.011     0.020      0.000
H12   -1.541  3.578   3.277   -1.541  3.578   3.277   -0.024     0.042      0.030      0.000
H13   0.307   3.663   3.315   0.307   3.663   3.315   -0.036     -0.002     -0.002     0.000
H14   -1.854  0.319   2.303   -1.854  0.319   2.303   -0.005     -0.020     0.000      0.000
H15   -1.831  1.200   0.781   -1.831  1.200   0.781   -0.006     -0.007     -0.011     0.000
H16   -2.653  1.885   2.183   -2.653  1.885   2.183   0.036      0.038      0.025      0.000
H17   1.614   2.109   2.293   1.614   2.109   2.293   2.796      2.101      1.201      0.000
H18   2.234   0.249   1.121   2.234   0.249   1.121   0.065      -0.151     -0.099     0.000
H19   -0.710  -0.663  0.792   -0.710  -0.663  0.792   -0.013     -0.013     -0.003     0.000
H20   0.315   -2.888  0.590   0.315   -2.888  0.590   -0.004     0.006      -0.001     0.000
H21   1.974   -2.170  0.849   1.974   -2.170  0.849   -0.007     0.007      -0.008     0.000
H22   1.690   -0.710  -1.134  1.690   -0.710  -1.134  0.008      0.008      -0.003     0.000
H23   -1.316  -0.063  -3.647  -1.316  -0.063  -3.647  0.005      0.003      0.000      0.000
H24   -1.073  0.771   -2.111  -1.073  0.771   -2.111  0.008      -0.009     -0.009     0.000
H25   0.323   0.390   -3.138  0.323   0.390   -3.138  0.001      0.003      0.001      0.000
H26   -0.131  -2.701  -4.051  -0.131  -2.701  -4.051  -0.005     0.001      -0.004     0.000
H27   0.794   -3.453  -2.752  0.794   -3.453  -2.752  -0.001     0.005      -0.005     0.000
H28   1.364   -1.937  -3.477  1.364   -1.937  -3.477  0.006      0.003      -0.005     0.000

Sum of the work: 0.284 eV. Energy above the relaxed shape: 0.268 eV

# COc1ccc([C@@H](O)[C@H](C)O)cc1

atom  x (Å)   y (Å)   z (Å)   x0 (Å)  y0 (Å)  z0 (Å)  Fx (eV/Å)  Fy (eV/Å)  Fz (eV/Å)  work (eV)
C1    -2.898  -3.302  0.437   -2.869  -3.291  0.441   2.798      0.723      -0.021     0.045
O2    -2.563  -2.470  -0.682  -2.563  -2.460  -0.661  0.127      0.074      0.273      0.003
C3    -1.751  -1.388  -0.435  -1.747  -1.399  -0.425  -0.449     -1.724     2.590      0.022
C4    -1.465  -0.625  -1.515  -1.427  -0.619  -1.537  0.370      0.702      -1.605     0.027
C5    -0.646  0.464   -1.406  -0.600  0.481   -1.390  1.463      1.858      0.549      0.054
C6    -0.068  0.845   -0.166  -0.069  0.829   -0.147  -0.721     -1.225     0.335      0.013
C7    0.889   1.983   -0.023  0.863   2.004   -0.029  -0.936     1.276      -1.282     0.029
O8    0.583   2.822   1.101   0.541   2.843   1.082   -2.219     0.103      -0.120     0.049
C9    2.337   1.627   0.152   2.334   1.635   0.184   0.306      0.722      1.235      0.022
C10   2.827   0.666   -0.857  2.848   0.658   -0.844  1.103      -2.093     -0.098     0.019
O11   2.524   1.055   1.435   2.525   1.056   1.462   -0.266     0.314      1.247      0.017
C12   -0.395  0.065   0.955   -0.402  0.046   0.954   -0.971     -1.400     -0.653     0.017
C13   -1.227  -1.097  0.863   -1.237  -1.063  0.826   0.687      2.569      -3.445     0.104
H14   -3.504  -4.058  0.045   -3.502  -4.082  0.052   -0.976     -1.000     -0.393     0.010
H15   -1.942  -3.766  0.860   -1.964  -3.724  0.870   -1.275     0.565      -0.392     0.024
H16   -3.383  -2.700  1.178   -3.410  -2.741  1.213   -0.409     0.067      0.569      0.014
H17   -1.819  -0.887  -2.497  -1.841  -0.890  -2.497  -0.331     -0.216     0.003      0.004
H18   -0.392  1.102   -2.274  -0.361  1.082   -2.259  -0.307     -0.625     0.403      0.005
H19   0.798   2.579   -0.976  0.806   2.583   -0.958  0.193      -0.302     0.741      0.007
H20   -0.421  2.926   1.128   -0.414  2.934   1.117   2.179      -0.210     -0.051     0.007
H21   2.916   2.573   0.121   2.897   2.573   0.121   -0.272     -0.303     -0.219     0.003
H22   2.298   -0.338  -0.749  2.321   -0.291  -0.757  0.571      1.342      -0.196     0.039
H23   2.685   1.052   -1.862  2.705   1.045   -1.853  -0.017     -0.057     -0.124     -0.001
H24   3.930   0.462   -0.697  3.910   0.483   -0.686  -1.250     0.305      -0.220     0.014
H25   2.112   1.640   2.126   2.132   1.667   2.093   0.569      -0.702     -1.378     0.019
H26   -0.009  0.301   1.916   0.001   0.291   1.925   0.363      0.286      0.545      0.003
H27   -1.488  -1.662  1.681   -1.473  -1.648  1.701   -0.332     -1.050     1.706      0.007

Sum of the work: 0.575 eV. Energy above the relaxed shape: 0.583 eV

# CC(=O)O[C@@H]1O[C@H]1Br

atom  x (Å)   y (Å)   z (Å)   x0 (Å)  y0 (Å)  z0 (Å)  Fx (eV/Å)  Fy (eV/Å)  Fz (eV/Å)  work (eV)
C1    1.817   0.158   1.604   1.817   0.158   1.604   -0.042     -0.023     0.000      0.000
C2    0.646   0.684   0.838   0.646   0.684   0.838   -0.082     0.230      0.020      0.000
O3    0.121   1.751   0.973   0.121   1.751   0.973   0.073      -0.072     0.024      0.000
O4    0.222   -0.242  -0.078  0.222   -0.242  -0.078  -0.153     -0.413     -0.585     0.000
C5    -0.876  0.140   -0.833  -0.876  0.140   -0.833  2.211      3.843      2.071      0.000
O6    -2.124  -0.376  -0.398  -2.124  -0.376  -0.398  -1.627     1.707      1.923      0.000
C7    -1.619  -0.697  -1.582  -1.552  -0.902  -1.573  1.229      -9.836     -2.430     1.038
Br8   -2.431  -0.511  -3.221  -2.431  -0.511  -3.221  -0.755     0.811      -1.095     0.000
H9    1.497   -0.697  2.197   1.497   -0.697  2.197   0.002      -0.011     0.004      0.000
H10   2.201   0.936   2.253   2.201   0.936   2.253   -0.008     0.005      -0.006     0.000
H11   2.585   -0.185  0.917   2.585   -0.185  0.917   0.024      -0.007     -0.018     0.000
H12   -0.881  1.173   -1.147  -0.881  1.173   -1.147  0.067      0.298      0.541      0.000
H13   -1.224  -1.931  -1.529  -1.224  -1.931  -1.529  -0.941     3.469      -0.451     0.000

Sum of the work: 1.038 eV. Energy above the relaxed shape: 1.167 eV

# CC(C)CO[SiH2]C=O

atom  x (Å)   y (Å)   z (Å)   x0 (Å)  y0 (Å)  z0 (Å)  Fx (eV/Å)  Fy (eV/Å)  Fz (eV/Å)  work (eV)
C1    0.492   -0.717  -1.964  0.438   -0.807  -2.046  -6.612     1.692      -8.509     0.451
C2    0.831   -0.517  -0.701  0.803   -0.560  -0.589  1.303      -0.525     8.842      0.488
C3    2.320   -0.620  -0.468  2.313   -0.542  -0.392  0.471      1.826      1.277      0.118
C4    0.331   0.783   -0.169  0.225   0.754   -0.103  -3.738     -2.633     0.901      0.266
O5    -1.314  0.639   -0.297  -1.200  0.753   -0.218  3.731      0.963      -0.738     0.238
Si6   -2.201  1.168   0.908   -2.186  1.115   1.015   0.253      -0.111     2.754      0.152
C7    -1.864  0.054   2.486   -1.924  -0.114  2.457   -0.242     -2.480     0.733      0.205
O8    -1.044  -0.888  2.501   -1.022  -0.932  2.442   -0.938     1.878      -0.210     -0.045
H9    -0.684  -0.799  -2.243  -0.641  -0.797  -2.187  2.397      0.339      1.199      0.085
H10   0.796   -0.007  -2.760  0.873   -0.035  -2.683  0.282      0.432      0.886      0.039
H11   0.820   -1.553  -2.360  0.821   -1.771  -2.380  1.827      -4.487     -1.597     0.506
H12   0.444   -1.300  0.041   0.370   -1.348  0.032   -0.159     0.810      -1.267     -0.008
H13   2.790   -1.533  -0.786  2.757   -1.476  -0.734  -0.061     -0.305     -0.428     -0.019
H14   2.519   -0.509  0.625   2.578   -0.407  0.657   0.022      -0.065     -0.769     -0.015
H15   2.736   0.263   -0.967  2.767   0.270   -0.964  0.657      -0.372     -0.023     0.009
H16   0.652   1.571   -0.737  0.607   1.580   -0.709  0.300      2.256      -1.415     -0.016
H17   0.497   0.892   0.873   0.526   0.925   0.936   0.277      0.249      0.863      0.035
H18   -2.104  2.470   1.655   -1.938  2.459   1.582   0.329      0.094      -0.832     0.057
H19   -3.564  0.988   0.567   -3.573  1.011   0.539   -1.076     -0.165     -0.353     0.008
H20   -2.588  0.048   3.422   -2.596  -0.081  3.343   0.979      0.605      -1.314     0.009

Sum of the work: 2.564 eV. Energy above the relaxed shape: 2.509 eV